Calculated reaction enthalpies from bond strengths (isolated molecules, 298.15 K, bond dissociation enthalpies in kJ/mol, from a machine-learned potential, ±2 kJ/mol)

C#Cc1ccc(N(C)C)cn1 + [H][H] → CNC + C#Cc1ccccn1: ΔH -31.3 kJ/mol
  broken: N-C in C#Cc1ccc(N(C)C)cn1 401.3, H-H in [H][H] 435.4
  formed: N-H in CNC 392.6, C-H in C#Cc1ccccn1 475.4

C#Cc1ccc(NC(C)=O)nc1 + ClCl → C#Cc1ccc(NC(=O)CCl)nc1 + Cl: ΔH -109.1 kJ/mol
  broken: C-H in C#Cc1ccc(NC(C)=O)nc1 409.7, Cl-Cl in ClCl 242.0
  formed: C-Cl in C#Cc1ccc(NC(=O)CCl)nc1 329.7, H-Cl in Cl 431.1

C#Cc1ccc(O)nc1 + ClCl → Oc1ccc(Cl)cn1 + C#CCl: ΔH -31.8 kJ/mol
  broken: C-C in C#Cc1ccc(O)nc1 591.9, Cl-Cl in ClCl 242.0
  formed: C-Cl in Oc1ccc(Cl)cn1 407.1, C-Cl in C#CCl 458.6